Tautomers (calculated, isolated molecules, 298.15 K, ±2 kJ/mol)

tautomer A: tautomer B; ΔH (A to B) (kJ/mol); ΔG (A to B) (kJ/mol)
CN(CBr)C(O)=CCc1ccccc1: CN(CBr)C(=O)CCc1ccccc1; -90.0; -91.9
CN(CBr)C(O)C=O: CN(CBr)C(=O)CO; -70.0; -72.1
CN(CBr)C(O)=CO: CN(CBr)C(=O)CO; -90.6; -91.9
CN(CBr)C(O)=C[Si](C)(C)C: CN(CBr)C(=O)C[Si](C)(C)C; -83.4; -87.0
CN(CBr)C(O)=Cc1ccc(C#N)cc1: CN(CBr)C(=O)Cc1ccc(C#N)cc1; -70.1; -73.1